Enthalpies of isomers (computed, gas phase, 298.15 K)

**C7H12O3 (±0.2 kcal/mol)**

{"isomer": "CCC/C=C/CC(=O)OO", "relative_enthalpy_kcal_per_mol": 0.0}
{"isomer": "CCC/C=C\\CC(=O)OO", "relative_enthalpy_kcal_per_mol": 1.1}

**C8H9BO5 (±0.6 kcal/mol)**

{"isomer": "O=C1OC[C@@H](B(O)O)[C@@H]1c1ccco1", "relative_enthalpy_kcal_per_mol": 0.0}
{"isomer": "O=C(/C=C/c1ccco1)OCB(O)O", "relative_enthalpy_kcal_per_mol": 9.1}
{"isomer": "O=C(/C=C/[C@@H](O)c1ccco1)B(O)O", "relative_enthalpy_kcal_per_mol": 30.2}

**C10H9NO4 (±0.7 kcal/mol)**

{"isomer": "NC(=O)C(=O)CC(=O)Oc1ccccc1", "relative_enthalpy_kcal_per_mol": 0.0}
{"isomer": "Cc1ccc(C(=O)O)cc1C(=O)/C=N/O", "relative_enthalpy_kcal_per_mol": 36.4}